# Geometry (calculated, isolated molecules, Å, at the energy minimum)

19
C7H9NOS
H -0.007 -0.597 2.147
C -2.681 1.521 -0.409
O 2.639 0.027 -0.980
H -1.668 3.077 -1.505
S -2.321 -0.079 0.078
C 0.838 -1.220 1.852
H 3.018 -0.200 1.004
H 0.384 1.423 -1.744
H 0.717 -1.290 -1.499
C -1.643 2.076 -1.103
C 2.350 -0.343 0.142
H -3.634 1.960 -0.170
H 1.685 -0.985 2.492
N 1.203 -0.983 0.475
C -0.542 1.188 -1.241
H 0.570 -2.267 2.000
H -0.339 -2.104 -0.335
C -0.763 -0.026 -0.649
C 0.193 -1.178 -0.553

Structure: CN(C=O)Cc1cccs1